Computed geometry (isolated molecules, Å, at the energy minimum)

38
C13H20N4O
H -0.475 -0.668 1.556
H 0.844 -3.501 1.596
H 2.154 0.672 0.383
C 0.793 0.091 -2.736
H -2.126 0.707 2.730
N 1.447 -2.781 1.951
H 0.331 0.765 2.163
C 2.651 -1.764 3.293
H 0.685 -1.856 -0.389
H 0.724 -1.001 -2.714
C 0.049 0.760 0.027
C -3.048 1.740 -1.398
N 1.918 -2.858 3.218
H -1.313 0.361 -3.148
H -2.901 -0.541 0.744
C -1.785 1.009 1.739
C -2.782 0.547 0.691
H 0.123 1.852 -0.046
H -1.117 -0.753 -0.966
C -1.007 0.340 -1.011
H -1.737 2.100 1.725
H 1.909 1.661 -1.803
H -0.492 1.787 -2.519
O -4.114 2.224 -1.061
C 1.445 0.201 -0.300
H -3.756 1.010 0.815
N 2.674 -1.002 2.165
H 2.816 0.168 -1.967
N -2.306 0.897 -0.637
C -0.569 0.701 -2.425
C 1.901 -1.676 1.334
C 1.830 0.573 -1.732
H 3.184 -1.504 4.190
H 2.396 -1.686 -0.707
H 1.090 0.363 -3.749
C 1.582 -1.316 -0.079
H -2.604 1.959 -2.373
C -0.413 0.419 1.443

Structure: O=CN1CCC[C@H]2[C@@H](Cc3ncn[nH]3)CCC[C@@H]21

33
C11H20OS
C -1.040 -1.212 -0.793
H 1.529 1.896 2.930
H -0.944 -3.310 -1.270
H 1.718 0.153 2.786
H -0.827 1.725 2.175
C -2.561 -1.228 -0.627
C 1.207 1.022 2.363
O -1.278 -1.320 2.132
H -2.850 -1.562 0.366
C -0.737 -0.788 -2.233
C -0.482 -2.617 -0.565
H -3.006 -1.903 -1.359
H 1.405 0.069 -0.953
C -0.435 -0.170 0.170
S 1.078 2.772 0.288
H 1.388 2.008 -1.991
H 0.595 -2.649 -0.734
H 1.647 3.744 -1.781
H -1.059 0.240 -2.417
C 1.832 2.764 -1.347
C 1.097 -0.028 0.086
C 1.629 1.150 0.902
C -0.306 0.823 2.506
H -0.579 0.616 3.538
H 2.720 1.156 0.845
H -1.273 -1.436 -2.927
H 0.324 -0.864 -2.472
C -0.760 -0.337 1.647
H -2.977 -0.232 -0.796
H 2.906 2.607 -1.273
H -0.846 0.808 -0.111
H -0.689 -2.963 0.445
H 1.571 -0.937 0.470

Structure: CS[C@H]1CCC(=O)[C@H](C(C)(C)C)C1